**Isomers (computed, gas phase, 298.15 K)**

**C12H15N3S (±3 kJ/mol)**

| isomer | relative enthalpy (kJ/mol) |
| --- | --- |
| CC(C)(C)NC(=S)Nc1ccc(C#N)cc1 | 0.0 |
| C(=N\c1cccnc1)/N1CC[C@@H]2SCC[C@@H]21 | 46.1 |
| CCc1cc2cccc(NCSC)c2nn1 | 86.9 |
| NN(C#C[C@@H]1CC[C@H]2C[C@H]2C1)c1cnsc1 | 407.5 |

**C12H20O2 (±1 kJ/mol)**

| isomer | relative enthalpy (kJ/mol) |
| --- | --- |
| CC(=O)O[C@@H]1C=CCC[C@@H]1C(C)(C)C | 0.0 |
| CC(=O)O[C@@H]1C=CCC[C@H]1C(C)(C)C | 2.1 |